**Tautomers (computed, isolated molecules, 298.15 K, from a machine-learned potential, ±2 kJ/mol)**

| tautomer A | tautomer B | ΔH (A to B) (kJ/mol) | ΔG (A to B) (kJ/mol) |
| --- | --- | --- | --- |
| C=Cc1cc(C(C)C)nc(N)n1 | C=CC1=CC(=C(C)C)N=C(N)N1 | 85 | 82 |
| C=Cc1cc(C(C)C)nc(N)n1 | C=CC1=CC(=C(C)C)NC(N)=N1 | 82 | 79 |
| C=Cc1cc(C(C)C)nc(N)n1 | C=Cc1cc(C(C)C)nc(=N)[nH]1 | 72 | 71 |
| C=Cc1cc(C(C)C)nc(N)n1 | C=CC1=CC(=C(C)C)NC(=N)N1 | 97 | 91 |
| C=Cc1cc(CC)nc(O)n1 | C=Cc1cc(CC)nc(=O)[nH]1 | 13 | 11 |
| C=Cc1cc(CC)nc(O)n1 | C=Cc1cc(CC)[nH]c(=O)n1 | 13 | 11 |
| C=Cc1cc(N)nc(C(=O)OC)n1 | C=Cc1cc(=N)nc(C(=O)OC)[nH]1 | 62 | 61 |
| C=Cc1cc(N)nc(C(=O)OC)n1 | C=Cc1cc(=N)[nH]c(C(=O)OC)n1 | 35 | 36 |
| C=Cc1cc(N)nc(C=C)n1 | C=Cc1cc(=N)nc(C=C)[nH]1 | 74 | 71 |
| C=Cc1cc(N)nc(C=C)n1 | C=Cc1cc(=N)[nH]c(C=C)n1 | 51 | 50 |
| C=Cc1cc(NC(C)=O)nc(N(C)C)n1 | C=Cc1cc(=NC(C)=O)[nH]c(N(C)C)n1 | 31 | 34 |
| C=Cc1cc(NC(C)=O)nc(N(C)C)n1 | C=Cc1cc(=NC(C)=O)nc(N(C)C)[nH]1 | 96 | 95 |
| C=Cc1cc(NC(C)=O)nc(N(C)C)n1 | C=Cc1cc(N=C(C)O)nc(N(C)C)n1 | 27 | 31 |
| C=Cc1cc(NC(C)=O)nc(N(C)C)n1 | C=Cc1cc(=NC(=C)O)[nH]c(N(C)C)n1 | 135 | 141 |
| C=Cc1cc(S)nc(O)n1 | C=Cc1cc(S)nc(=O)[nH]1 | 7 | 6 |
| C=Cc1cc(S)nc(O)n1 | C=CC1=NC(O)=NC(=S)C1 | 93 | 93 |
| C=Cc1cc(S)nc(O)n1 | C=CC1=NC(=O)N=C(S)C1 | 84 | 82 |
| C=Cc1cc(S)nc(O)n1 | C=Cc1cc(=S)[nH]c(O)n1 | -1 | 0 |
| C=Cc1cc(SC)nc(N)n1 | C=Cc1cc(SC)nc(=N)[nH]1 | 63 | 62 |
| C=Cc1cc(SC)nc(N)n1 | C=Cc1cc(SC)[nH]c(=N)n1 | 90 | 88 |
| C=Cc1nc(C(C)C)cc(N(C)C)n1 | C=CC1=NC(=C(C)C)C=C(N(C)C)N1 | 105 | 105 |
| C=Cc1nc(C(C)C)cc(N(C)C)n1 | C=CC1=NC(N(C)C)=CC(=C(C)C)N1 | 95 | 92 |
| C=Cc1nc(N)cc(C(C)C)n1 | C=CC1=NC(=N)CC(C(C)C)=N1 | 110 | 110 |
| C=Cc1nc(N)cc(C(C)C)n1 | C=CC1=NC(N)=CC(=C(C)C)N1 | 95 | 90 |
| C=Cc1nc(N)cc(C(C)C)n1 | C=CC1=NC(=C(C)C)C=C(N)N1 | 108 | 104 |
| C=Cc1nc(N)cc(C(C)C)n1 | C=CC1=NC(=C(C)C)CC(N)=N1 | 87 | 83 |
| CC(=O)Nc1cc(C#N)nc(N)n1 | C=C(O)Nc1cc(C#N)nc(=N)[nH]1 | 187 | 190 |
| CC(=O)Nc1cc(C#N)nc(N)n1 | CC(O)=Nc1cc(C#N)[nH]c(=N)n1 | 100 | 103 |
| CC(=O)Nc1cc(C#N)nc(N)n1 | CC(=O)N=c1cc(C#N)[nH]c(N)n1 | 104 | 103 |
| CC(=O)Nc1cc(C#N)nc(N)n1 | CC(=O)N=c1cc(C#N)[nH]c(=N)[nH]1 | 85 | 87 |
| CC(=O)Nc1cc(C(C)=O)nc(C)n1 | C=C(O)N=c1cc(C(C)=O)[nH]c(C)n1 | 124 | 129 |
| CC(=O)Nc1cc(C(C)=O)nc(C)n1 | C=C(O)c1cc(N=C(C)O)nc(C)n1 | 55 | 62 |
| CC(=O)Nc1cc(C(C)=O)nc(C)n1 | CC(=O)c1cc(N=C(C)O)nc(C)n1 | 26 | 30 |
| CC(=O)Nc1cc(C(C)=O)nc(C)n1 | C=C(O)c1cc(=NC(C)=O)[nH]c(C)n1 | 61 | 67 |
| CC(=O)Nc1cc(C(C)C)nc(C(F)(F)F)n1 | CC(O)=NC1=CC(=C(C)C)NC(C(F)(F)F)=N1 | 120 | 119 |
| CC(=O)Nc1cc(C(C)C)nc(C(F)(F)F)n1 | CC(=O)NC1=CC(=C(C)C)NC(C(F)(F)F)=N1 | 86 | 81 |
| CC(=O)Nc1cc(C(C)C)nc(C(F)(F)F)n1 | CC(=O)NC1=CC(=C(C)C)N=C(C(F)(F)F)N1 | 95 | 91 |
| CC(=O)Nc1cc(C(C)C)nc(C(F)(F)F)n1 | C=C(O)Nc1cc(C(C)C)nc(C(F)(F)F)n1 | 89 | 93 |